# Reaction energies (computed, gas phase, 298.15 K, ±4 kJ/mol)

reaction: type | ΔH (kJ/mol)
NC(C(=O)NCc1ccccc1)c1ccccc1 + methane, C -> CC(=O)NCc1ccccc1 + aminomethylbenzene, NCc1ccccc1: exchange of groups with methane | 29
NC(C(=O)NCc1ccccc1)c1ccccc1 + methane, C -> CC(N)c1ccccc1 + O=CNCc1ccccc1: exchange of groups with methane | 40
NC(C(=O)NCc1ccccc1)c1ccccc1 + nitric acid, O[N+](=O)[O-] -> NC(C(=O)NCc1ccccc1[N+](=O)[O-])c1ccccc1 + water, O: nitration of the aromatic ring with nitric acid | -125
NC(C(=O)NCc1ccccc1)c1ccccc1 + chlorine, ClCl -> NC(Cl)(C(=O)NCc1ccccc1)c1ccccc1 + hydrogen chloride, Cl: chlorination of a saturated carbon | -135
NC(C(=O)NCc1ccco1)c1ccncc1 + methane, C -> CC(N)c1ccncc1 + O=CNCc1ccco1: exchange of groups with methane | 38
NC(C(=O)NCc1ccco1)c1ccncc1 + chlorine, ClCl -> NC(C(=O)NCc1occc1Cl)c1ccncc1 + hydrogen chloride, Cl: chlorination of the aromatic ring | -109
NC(C(=O)NCc1ccco1)c1ccncc1 + water, O -> NC(C(=O)O)c1ccncc1 + 2-aminomethylfuran, NCc1ccco1: hydrolysis of the C(=O)-N bond | 37
NC(C(=O)NCc1ccco1)c1ccncc1 + methane, C -> CC(=O)NCc1ccco1 + NCc1ccncc1: exchange of groups with methane | 26
NC(C(=O)NCc1cccs1)C(F)(F)F + water, O -> NC(C(=O)O)C(F)(F)F + 2-aminomethylthiophene, NCc1cccs1: hydrolysis of the C(=O)-N bond | 36
NC(C(=O)NCc1cccs1)C(F)(F)F + chlorine, ClCl -> NC(C(=O)NCc1cc(Cl)cs1)C(F)(F)F + hydrogen chloride, Cl: chlorination of the aromatic ring | -113
NC(C(=O)NCc1cccs1)C(F)(F)F + nitric acid, O[N+](=O)[O-] -> NC(C(=O)NCc1sccc1[N+](=O)[O-])C(F)(F)F + water, O: nitration of the aromatic ring with nitric acid | -126
NC(C(=O)NCc1cccs1)C(F)(F)F + methane, C -> CC(F)(F)F + NCC(=O)NCc1cccs1: exchange of groups with methane | -5
NC(C(=O)O)C(=O)NCC(F)(F)F + chlorine, ClCl -> NC(Cl)(C(=O)O)C(=O)NCC(F)(F)F + hydrogen chloride, Cl: chlorination of a saturated carbon | -107
NC(C(=O)O)C(=O)NCC(F)(F)F + methylamine, CN -> CNC(=O)C(N)C(=O)NCC(F)(F)F + water, O: condensation of the acid with methylamine | -41
NC(C(=O)O)C(=O)NCC(F)(F)F + water, O -> NC(C(=O)O)C(=O)O + NCC(F)(F)F: hydrolysis of the C(=O)-N bond | 31
NC(C(=O)O)C(=O)NCC(F)(F)F + methane, C -> CC(=O)NCC(F)(F)F + glycine, NCC(=O)O: exchange of groups with methane | 33
NC(C(=O)O)C(=O)NCCc1ccccc1 + methanol, CO -> COC(=O)C(N)C(=O)NCCc1ccccc1 + water, O: esterification with methanol | -9
NC(C(=O)O)C(=O)NCCc1ccccc1 -> NCC(=O)NCCc1ccccc1 + carbon dioxide, O=C=O: loss of carbon dioxide | -10
NC(C(=O)O)C(=O)NCCc1ccccc1 + methylamine, CN -> CNC(=O)C(N)C(=O)NCCc1ccccc1 + water, O: condensation of the acid with methylamine | -42
NC(C(=O)O)C(=O)NCCc1ccccc1 + methane, C -> alanine, CC(N)C(=O)O + O=CNCCc1ccccc1: exchange of groups with methane | 53
NC(C(=O)O)C(=O)NCF + methane, C -> alanine, CC(N)C(=O)O + O=CNCF: exchange of groups with methane | 50
NC(C(=O)O)C(=O)NCF + chlorine, ClCl -> NC(Cl)(C(=O)O)C(=O)NCF + hydrogen chloride, Cl: chlorination of a saturated carbon | -107
NC(C(=O)O)C(=O)NCF + methanol, CO -> COC(=O)C(N)C(=O)NCF + water, O: esterification with methanol | -7
NC(C(=O)O)C(=O)NCF + methane, C -> CC(N)C(=O)NCF + formic acid, O=CO: exchange of groups with methane | 41
NC(C(=O)O)C(=O)NCO + chlorine, ClCl -> NC(Cl)(C(=O)O)C(=O)NCO + hydrogen chloride, Cl: chlorination of a saturated carbon | -110
NC(C(=O)O)C(=O)NCO + methane, C -> acetic acid, CC(=O)O + NCC(=O)NCO: exchange of groups with methane | 23
NC(C(=O)O)C(=O)NCO -> NCC(=O)NCO + carbon dioxide, O=C=O: loss of carbon dioxide | -15
NC(C(=O)O)C(=O)NCO + water, O -> NC(C(=O)O)C(=O)O + NCO: hydrolysis of the C(=O)-N bond | 39
NC(C(=O)O)C(=O)NCc1ccccc1 + methane, C -> CNC(=O)C(N)C(=O)O + toluene, Cc1ccccc1: exchange of groups with methane | 16
NC(C(=O)O)C(=O)NCc1ccccc1 + nitric acid, O[N+](=O)[O-] -> NC(C(=O)O)C(=O)NCc1ccccc1[N+](=O)[O-] + water, O: nitration of the aromatic ring with nitric acid | -124
NC(C(=O)O)C(=O)NCc1ccccc1 + methanol, CO -> COC(=O)C(N)C(=O)NCc1ccccc1 + water, O: esterification with methanol | -4
NC(C(=O)O)C(=O)NCc1ccccc1 + chlorine, ClCl -> NC(C(=O)O)C(=O)NC(Cl)c1ccccc1 + hydrogen chloride, Cl: chlorination of a saturated carbon | -120